Conformers, computed (gas phase, atoms numbered as in the SMILES, hydrogens last, machine-learned potential, ±0.1 kcal/mol):

COC(=O)[C@H]1CCC[C@H]2C[C@H](C=O)S[C@@H]2C[C@H]1CCO

conformer: shape, ΔE (kcal/mol)
1: C1-O2-C3-O4 -2°; O2-C3-C5-C6 132°; C10-C11-C12-O13 -1°; C16-C17-C18-C19 -174°; C17-C18-C19-O20 169°, 0.00
2: C1-O2-C3-O4 5°; O2-C3-C5-C6 -54°; C10-C11-C12-O13 125°; C16-C17-C18-C19 33°; C17-C18-C19-O20 57°; hydrogen bond O20-H···O4 2.14 Å, 2.34
3: C1-O2-C3-O4 0°; O2-C3-C5-C6 119°; C10-C11-C12-O13 131°; C16-C17-C18-C19 -175°; C17-C18-C19-O20 53°, 3.11
4: C1-O2-C3-O4 2°; O2-C3-C5-C6 81°; C10-C11-C12-O13 4°; C16-C17-C18-C19 -60°; C17-C18-C19-O20 -177°, 3.25
5: C1-O2-C3-O4 -1°; O2-C3-C5-C6 114°; C10-C11-C12-O13 -94°; C16-C17-C18-C19 54°; C17-C18-C19-O20 179°, 4.57

COC(=O)C[C@H]([SiH3])CO

1: C1-O2-C3-O4 -1°; O2-C3-C5-C6 -126°; C3-C5-C6-Si7 59°; C5-C6-C8-O9 86°; C6-C8-O9-H21 -67°; hydrogen bond O9-H···O4 1.91 Å, 0.00
2: C1-O2-C3-O4 -1°; O2-C3-C5-C6 172°; C3-C5-C6-Si7 -172°; C5-C6-C8-O9 -90°; C6-C8-O9-H21 48°; hydrogen bond O9-H···O4 1.88 Å, 0.85
3: C1-O2-C3-O4 -1°; O2-C3-C5-C6 167°; C3-C5-C6-Si7 54°; C5-C6-C8-O9 -59°; C6-C8-O9-H21 177°, 0.88
4: C1-O2-C3-O4 1°; O2-C3-C5-C6 -169°; C3-C5-C6-Si7 -166°; C5-C6-C8-O9 70°; C6-C8-O9-H21 -178°, 1.05
5: C1-O2-C3-O4 -1°; O2-C3-C5-C6 164°; C3-C5-C6-Si7 -73°; C5-C6-C8-O9 -62°; C6-C8-O9-H21 178°, 1.99

CC(C)CC(=O)[C@H](O)S(C)(=O)=O

1: C1-C2-C4-C5 69°; C2-C4-C5-O6 24°; C4-C5-C7-O8 -170°; C5-C7-O8-H23 -13°; C5-C7-S9-C10 166°; hydrogen bond O8-H···O6 1.95 Å, 0.00
2: C1-C2-C4-C5 58°; C2-C4-C5-O6 -125°; C4-C5-C7-O8 -178°; C5-C7-O8-H23 -9°; C5-C7-S9-C10 166°; hydrogen bond O8-H···O6 1.93 Å, 0.10
3: C1-C2-C4-C5 169°; C2-C4-C5-O6 -17°; C4-C5-C7-O8 -179°; C5-C7-O8-H23 -9°; C5-C7-S9-C10 166°; hydrogen bond O8-H···O6 1.94 Å, 0.26

CN(C)CNC(=O)c1cccc(S)c1

1: C1-N2-C4-N5 -63°; N2-C4-N5-C6 96°; C4-N5-C6-O7 2°; N5-C6-C8-C9 -21°; C11-C12-S13-H27 -178°, 0.00
2: C1-N2-C4-N5 64°; N2-C4-N5-C6 -99°; C4-N5-C6-O7 -1°; N5-C6-C8-C9 -26°; C11-C12-S13-H27 2°, 0.25
3: C1-N2-C4-N5 63°; N2-C4-N5-C6 -96°; C4-N5-C6-O7 -1°; N5-C6-C8-C9 -156°; C11-C12-S13-H27 -7°, 0.36
4: C1-N2-C4-N5 -168°; N2-C4-N5-C6 -109°; C4-N5-C6-O7 -7°; N5-C6-C8-C9 -26°; C11-C12-S13-H27 -180°, 0.54
5: C1-N2-C4-N5 -70°; N2-C4-N5-C6 110°; C4-N5-C6-O7 6°; N5-C6-C8-C9 -155°; C11-C12-S13-H27 3°, 0.95